Geometry, computed (gas phase, Å, at the energy minimum):

17
C6H7NO3
O 0.4329 0.8008 -1.5261
C -0.1821 0.6761 2.0525
C -0.1421 1.3735 -0.3494
N -0.6007 -1.3151 -1.9427
H -0.3207 -1.3873 0.4723
O -1.6630 -0.7369 -2.0649
C -0.7853 0.7488 3.0927
H 1.4348 -0.9290 -1.8679
H 0.0957 2.4321 -0.3501
H 1.4421 -1.3900 0.4958
H 1.5407 0.9619 0.9040
H -1.2228 1.2288 -0.3465
H -1.3142 0.8119 4.0113
C 0.5229 0.5900 0.7814
C 0.5719 -0.5541 -1.3281
O -0.3773 -2.4831 -2.2189
C 0.5673 -0.8284 0.1847

Structure: C#C[C@@H]1CO[C@H]([N+](=O)[O-])C1

27
C10H16O
C 3.1597 1.2039 -1.0286
C -0.9864 0.2200 0.5256
H 1.8953 -1.1123 -0.5249
C -3.5568 -0.1640 0.3604
H 3.5382 0.3640 -1.5934
H 3.3593 2.1707 -1.4640
C 3.1673 1.0898 0.4743
C -2.2526 -0.3928 1.0613
H -2.2859 -0.4374 2.1427
H -3.5193 0.4078 -0.5537
H -0.1423 -1.3379 -1.7772
H 0.0201 -1.6458 0.9039
H 3.5499 0.1741 0.9023
C 0.1074 -0.3162 -1.4725
H 0.4059 0.2534 -2.3516
O -1.0376 0.3160 -0.9042
C 1.8742 1.0056 -0.2805
H -2.4660 -1.8232 -0.6130
H 1.2230 1.8686 -0.2173
H -3.3514 -2.3177 0.9063
H 0.7366 -0.2812 1.7803
C 0.2736 -0.5859 0.8433
C -2.9075 -1.5236 0.3260
H -4.4439 -0.0354 0.9610
C 1.1609 -0.3186 -0.3728
H -0.8940 1.2383 0.9174
H 3.3725 1.9799 1.0489

Structure: C1CC1[C@@H]1CO[C@@H](C2CC2)C1

27
C10H16O
H -3.4389 -2.2724 2.3037
H -1.1589 0.7116 1.8980
C -1.0363 -0.0361 1.1064
H 1.1465 1.5267 0.5800
C -2.2865 -0.8691 1.0230
H 1.3754 0.1701 -2.1613
C 0.8679 0.7219 -0.1081
C -2.4563 -2.0661 1.9082
C -0.6532 0.6481 -0.2014
H 1.2047 -1.4089 -0.1974
C -2.2298 -2.2446 0.4291
C 1.7859 2.3238 -1.9249
C 1.1631 -0.6150 0.5581
H 2.0941 -0.6240 1.1228
H 3.3829 1.8007 -0.4710
H -0.9382 0.0147 -1.0453
C 1.5768 0.9279 -1.4134
H 1.4314 3.1342 -1.3048
H -1.2584 -2.6116 0.1320
H -1.6273 -2.3118 2.5532
O 0.0873 -0.8564 1.4588
C 2.9570 1.5223 -1.4240
H -1.1286 1.6199 -0.3214
H -3.0586 -2.5706 -0.1804
H -3.1776 -0.2894 0.8174
H 3.6670 1.1578 -2.1502
H 1.7087 2.4965 -2.9871

Structure: C1CC1[C@@H]1CO[C@H](C2CC2)C1

22
C8H12O2
H -1.2716 2.4118 -1.6445
H 0.0250 -4.5700 -0.5722
O 1.4287 -0.7698 1.0695
C -0.8479 1.7952 0.3690
H -2.4179 3.0214 -0.4166
H 1.5774 -2.6826 -0.7601
C 0.3304 -1.2202 0.2872
C -1.3787 2.7916 -0.6286
O -1.4657 1.4956 1.3672
C -0.2092 -3.6069 -0.1438
H 2.2379 1.0767 1.3457
H -1.1525 -3.5081 0.3770
H -0.7832 3.7037 -0.5630
C 1.2509 0.6312 1.2503
H 0.6700 0.8213 2.1544
C 0.6275 -2.5770 -0.2483
H -0.7714 -0.1454 -1.2712
C 0.2029 -0.1386 -0.7835
C 0.4823 1.1515 0.0220
H -0.5803 -1.2445 0.8978
H 1.0726 1.8510 -0.5682
H 0.9726 -0.2879 -1.5402

Structure: C=C[C@@H]1C[C@@H](C(C)=O)CO1

20
C7H9F3O
H -1.2969 3.3071 1.0723
H 0.3050 4.2138 0.9132
F 0.5475 -3.4703 -0.9274
H -1.4924 1.0673 0.2747
C 0.9081 -2.4104 -0.1895
C -0.7066 -0.8416 -1.3409
F 1.3504 -2.8802 0.9847
C 0.1466 -0.2329 0.8391
O -0.2938 0.5109 -1.3160
F 1.9505 -1.8413 -0.8054
H 1.2301 -0.1318 0.8910
H -1.0381 -2.0335 0.4582
H 1.3310 2.2280 -0.0945
H -0.2446 -0.2766 1.8518
H -0.2673 -1.3155 -2.2146
H -1.7959 -0.9020 -1.4137
C 0.2946 2.2237 0.2228
C -0.4286 0.9366 0.0352
C -0.2400 -1.4567 -0.0051
C -0.2596 3.3055 0.7641

Structure: C=C[C@@H]1C[C@H](C(F)(F)F)CO1

20
C7H12O
H 0.7037 -1.8030 -1.3003
H -2.2309 -1.8820 -1.2256
C 0.4068 -1.4057 -0.3229
H 2.0445 1.2383 -0.3877
H -2.6097 -0.2034 -1.5968
C -0.0514 0.8313 -0.8244
H 0.7200 1.2647 3.5041
C -0.7775 -0.4640 -0.4768
H 1.0807 -0.3201 2.6075
H 0.2503 0.8118 -1.8740
C -1.7964 -0.9216 -1.5026
H -1.2564 -0.3442 0.4976
H -1.3294 -1.0336 -2.4822
H -0.6480 1.7252 -0.6508
H 0.7826 2.4739 1.3932
C 0.9388 1.4002 1.4176
C 1.1815 0.7593 0.0814
H 0.2118 -2.2420 0.3480
O 1.4736 -0.6306 0.2196
C 0.9057 0.7455 2.5753

Structure: C=C[C@@H]1C[C@@H](C)CO1